## Isomers of C6H14FO3P, computed (gas phase, 298.15 K, from a machine-learned potential, ±0.02 eV)

isomer	relative enthalpy (eV)
COP(=O)(CCCCF)OC	0.000
COP(=O)(OC)[C@@H](C)CCF	0.002